A distorted molecule, computed positions (Å) and forces (kcal/mol/Å, ±0.2). Atoms in the order of the SMILES, hydrogens last

P/C=C\c1ccccc1

Energy above the relaxed shape: 8.9 kcal/mol

atom x y z Fx Fy Fz
P1 -1.679 -2.611 -0.306 0.1 -0.3 -0.1
C2 -0.904 -1.694 -1.669 0.3 0.4 0.0
C3 -0.111 -0.612 -1.626 -0.4 -0.8 -0.6
C4 0.304 0.152 -0.444 0.1 0.1 0.2
C5 0.524 -0.443 0.802 -1.6 -10.4 -0.6
C6 0.910 0.323 1.895 -11.6 -53.6 -14.3
C7 1.057 1.637 1.678 42.8 85.8 125.0
C8 0.891 2.297 0.524 -12.0 5.9 -55.4
C9 0.514 1.529 -0.569 -2.0 2.9 -10.1
H10 -2.945 -2.746 -0.916 0.0 0.0 0.0
H11 -2.047 -1.519 0.508 -0.1 0.2 0.0
H12 -1.088 -2.130 -2.645 0.0 -0.1 0.1
H13 0.245 -0.221 -2.574 -0.1 0.0 0.3
H14 0.428 -1.515 0.914 -0.5 -0.7 -1.3
H15 1.082 -0.155 2.850 0.6 5.1 -0.4
H16 1.384 2.289 2.616 -15.8 -31.6 -45.7
H17 1.038 3.362 0.409 0.7 -2.1 4.5
H18 0.368 1.999 -1.532 -0.5 -0.8 -1.5